Distorted molecules, computed forces (kJ/mol/Å, ±0.9) and positions (Å). Atoms in the order of the SMILES, hydrogens last

Cc1cc(-c2ccco2)n[nH]1

Energy above the relaxed shape: 115.4 kJ/mol

| atom | Fx (kJ/mol/Å) | Fy (kJ/mol/Å) | Fz (kJ/mol/Å) | x (Å) | y (Å) | z (Å) |
| --- | --- | --- | --- | --- | --- | --- |
| C1 | -10.8 | -53.4 | -55.8 | -1.291 | -2.587 | 2.160 |
| C2 | 132.8 | -495.0 | -289.3 | -0.866 | -1.288 | 1.495 |
| C3 | -84.4 | 160.1 | 136.4 | -0.243 | -1.135 | 0.231 |
| C4 | 241.9 | -194.2 | -561.7 | -0.095 | 0.316 | 0.240 |
| C5 | -178.6 | 134.3 | 183.8 | 0.546 | 1.022 | -0.927 |
| C6 | 103.8 | -261.3 | -109.3 | 0.737 | 2.374 | -1.129 |
| C7 | -151.8 | 144.9 | 278.0 | 1.406 | 2.462 | -2.420 |
| C8 | 152.3 | -346.8 | -531.9 | 1.417 | 1.235 | -2.839 |
| O9 | 30.6 | -27.5 | 82.7 | 0.867 | 0.322 | -2.034 |
| N10 | 23.2 | 97.4 | 85.2 | -0.497 | 0.904 | 1.297 |
| N11 | -165.4 | 305.9 | 339.3 | -0.869 | -0.133 | 2.033 |
| H12 | -12.9 | 17.0 | 13.6 | -0.718 | -2.785 | 3.064 |
| H13 | 7.5 | 133.3 | 30.9 | -1.142 | -3.507 | 1.519 |
| H14 | 21.1 | 18.5 | 19.1 | -2.364 | -2.598 | 2.384 |
| H15 | -25.3 | 49.4 | 54.0 | 0.022 | -1.866 | -0.540 |
| H16 | -32.9 | 157.7 | 121.4 | 0.571 | 3.065 | -0.388 |
| H17 | 63.5 | 113.7 | -82.9 | 1.672 | 3.335 | -2.907 |
| H18 | -71.4 | 86.0 | 205.9 | 1.785 | 0.800 | -3.854 |
| H19 | -43.4 | -40.4 | 80.6 | -1.256 | 0.159 | 2.896 |

OC/C=N/Cc1ccncc1

Energy above the relaxed shape: 14.3 kJ/mol

| atom | Fx (kJ/mol/Å) | Fy (kJ/mol/Å) | Fz (kJ/mol/Å) | x (Å) | y (Å) | z (Å) |
| --- | --- | --- | --- | --- | --- | --- |
| O1 | -1.0 | -1.0 | -1.0 | 0.654 | -3.663 | -0.168 |
| C2 | 1.9 | 0.6 | 1.9 | 1.325 | -3.105 | 0.927 |
| C3 | -1.0 | 0.2 | -0.8 | 1.453 | -1.619 | 0.814 |
| N4 | -1.2 | -4.7 | 5.7 | 0.968 | -1.023 | -0.192 |
| C5 | -170.3 | -68.5 | 278.7 | 1.117 | 0.417 | -0.266 |
| C6 | -7.4 | 4.6 | 7.7 | -0.210 | 1.128 | -0.347 |
| C7 | 0.8 | 1.1 | -0.9 | -1.408 | 0.466 | -0.581 |
| C8 | 1.5 | 3.7 | 1.1 | -2.583 | 1.209 | -0.654 |
| N9 | 2.4 | -2.2 | -0.2 | -2.642 | 2.534 | -0.508 |
| C10 | -4.9 | 3.3 | -0.8 | -1.482 | 3.159 | -0.280 |
| C11 | 1.8 | -5.6 | -2.5 | -0.260 | 2.512 | -0.191 |
| H12 | 0.0 | 0.6 | -0.2 | 0.464 | -2.924 | -0.761 |
| H13 | 0.0 | -0.1 | -0.3 | 0.792 | -3.337 | 1.855 |
| H14 | -0.1 | 0.0 | -0.4 | 2.328 | -3.534 | 1.021 |
| H15 | -1.1 | -1.5 | -0.5 | 1.971 | -1.090 | 1.621 |
| H16 | -3.9 | -0.5 | 5.4 | 1.684 | 0.810 | 0.585 |
| H17 | 183.6 | 73.0 | -293.9 | 1.639 | 0.625 | -1.099 |
| H18 | -0.1 | -1.4 | 0.5 | -1.431 | -0.605 | -0.706 |
| H19 | -1.9 | -0.8 | -0.5 | -3.525 | 0.710 | -0.836 |
| H20 | 0.4 | -1.4 | 0.0 | -1.539 | 4.234 | -0.160 |
| H21 | 0.5 | 0.8 | 0.7 | 0.640 | 3.081 | 0.000 |

NCOC(=S)Cc1ccco1

Energy above the relaxed shape: 37.6 kJ/mol

| atom | Fx (kJ/mol/Å) | Fy (kJ/mol/Å) | Fz (kJ/mol/Å) | x (Å) | y (Å) | z (Å) |
| --- | --- | --- | --- | --- | --- | --- |
| N1 | 1.0 | -0.7 | 2.1 | 0.851 | -2.051 | -2.156 |
| C2 | -1.5 | -0.1 | -2.4 | -0.156 | -1.181 | -2.619 |
| O3 | 0.7 | 1.0 | 0.5 | -0.669 | -0.237 | -1.616 |
| C4 | 0.8 | -0.1 | -0.4 | 0.085 | 0.794 | -1.279 |
| S5 | -1.4 | 0.0 | 0.5 | 1.547 | 1.181 | -1.905 |
| C6 | 1.1 | -0.9 | -0.1 | -0.575 | 1.586 | -0.172 |
| C7 | -4.3 | -10.7 | 10.3 | -0.356 | 0.938 | 1.149 |
| C8 | -460.0 | -455.2 | -9.2 | 0.544 | 1.153 | 2.141 |
| C9 | -4.3 | -1.2 | -2.2 | 0.273 | 0.173 | 3.150 |
| C10 | -2.0 | -4.0 | 1.0 | -0.768 | -0.559 | 2.689 |
| O11 | 0.5 | 2.1 | -2.4 | -1.167 | -0.111 | 1.468 |
| H12 | 0.4 | 0.8 | -0.5 | 0.552 | -2.605 | -1.368 |
| H13 | -1.3 | -0.8 | -0.5 | 1.699 | -1.552 | -1.930 |
| H14 | 0.3 | 0.2 | 0.3 | 0.211 | -0.588 | -3.452 |
| H15 | 0.9 | 0.3 | 0.8 | -1.048 | -1.734 | -2.894 |
| H16 | -0.3 | 0.2 | -0.7 | -0.143 | 2.581 | -0.154 |
| H17 | -0.8 | 1.0 | -0.2 | -1.644 | 1.650 | -0.375 |
| H18 | 470.0 | 466.7 | 5.4 | 1.215 | 1.820 | 2.146 |
| H19 | -0.5 | 0.0 | -1.4 | 0.781 | 0.039 | 4.088 |
| H20 | 0.5 | 1.5 | -0.8 | -1.323 | -1.388 | 3.088 |